# Vibrations, calculated (gas phase, harmonic)

## COC(=O)COC(=O)c1cccc(C#N)c1, C11H9NO4

Frequencies (harmonic, cm-1): 20, 38, 38, 97, 98, 130, 145, 161, 174, 188, 243, 299, 341, 354, 384, 416, 438, 467, 520, 569, 569, 582, 681, 692, 715, 764, 792, 834, 895, 917, 940, 962, 1013, 1014, 1017, 1052, 1067, 1112, 1148, 1186, 1186, 1210, 1222, 1259, 1301, 1306, 1340, 1342, 1419, 1458, 1472, 1482, 1498, 1509, 1520, 1634, 1651, 1791, 1826, 2283, 3070, 3096, 3155, 3157, 3187, 3200, 3211, 3220, 3229
Zero-point energy: 116.2 kcal/mol
Entropy at 298.15 K (vibrations below 60 cm^-1 counted as 60): 512.2 J/(mol K)
Rotational constants (GHz): 1.189, 0.240, 0.216

## COC(=O)COC(=O)c1cccc(C)c1, C11H12O4

Frequencies (harmonic, cm-1): 24, 27, 32, 39, 95, 134, 149, 158, 168, 212, 234, 274, 316, 356, 380, 430, 454, 501, 511, 544, 581, 682, 692, 717, 757, 803, 825, 887, 916, 921, 950, 1001, 1008, 1018, 1025, 1054, 1067, 1081, 1118, 1154, 1187, 1188, 1216, 1226, 1258, 1302, 1318, 1327, 1343, 1418, 1419, 1464, 1472, 1482, 1497, 1498, 1506, 1509, 1526, 1636, 1660, 1784, 1826, 3041, 3069, 3093, 3109, 3132, 3152, 3153, 3174, 3185, 3193, 3197, 3225
Zero-point energy: 134.5 kcal/mol
Entropy at 298.15 K (vibrations below 60 cm^-1 counted as 60): 512.3 J/(mol K)
Rotational constants (GHz): 1.635, 0.260, 0.245

## COC(=O)COC(=O)c1cccc(C=O)c1, C11H10O5

Frequencies (harmonic, cm-1): 23, 30, 39, 87, 107, 119, 147, 165, 172, 212, 233, 248, 285, 329, 356, 426, 428, 460, 494, 532, 582, 655, 689, 701, 730, 762, 817, 834, 891, 917, 939, 967, 1015, 1016, 1019, 1026, 1053, 1076, 1107, 1151, 1181, 1186, 1210, 1222, 1259, 1302, 1318, 1331, 1350, 1409, 1419, 1469, 1479, 1482, 1498, 1509, 1521, 1634, 1656, 1758, 1788, 1826, 2941, 3070, 3094, 3154, 3154, 3186, 3188, 3195, 3209, 3223
Zero-point energy: 123.0 kcal/mol
Entropy at 298.15 K (vibrations below 60 cm^-1 counted as 60): 516.1 J/(mol K)
Rotational constants (GHz): 1.504, 0.212, 0.200

## COC(=O)COC(=O)c1cccc(N(C)C)c1, C12H15NO4

Frequencies (harmonic, cm-1): 20, 29, 36, 58, 92, 115, 130, 148, 164, 165, 176, 192, 228, 263, 290, 299, 340, 359, 415, 434, 461, 478, 541, 548, 571, 582, 678, 693, 715, 765, 786, 812, 859, 893, 911, 917, 979, 988, 1010, 1026, 1054, 1084, 1088, 1119, 1134, 1153, 1164, 1187, 1193, 1204, 1220, 1250, 1269, 1299, 1317, 1340, 1355, 1385, 1419, 1450, 1469, 1478, 1481, 1492, 1497, 1498, 1505, 1509, 1520, 1534, 1541, 1628, 1658, 1781, 1826, 2984, 2991, 3068, 3089, 3092, 3094, 3135, 3144, 3151, 3152, 3184, 3189, 3223, 3232, 3234
Zero-point energy: 163.3 kcal/mol
Entropy at 298.15 K (vibrations below 60 cm^-1 counted as 60): 556.9 J/(mol K)
Rotational constants (GHz): 1.156, 0.193, 0.178